Calculated positions (Å), relaxed molecules. Atoms in no particular order

C1: at (0.543, -0.767, -0.944)
H2: at (0.079, -0.390, -1.859)
H3: at (-0.357, 4.663, 1.632)
C4: at (-1.118, 0.529, 0.460)
H5: at (-1.344, -4.593, -2.473)
H6: at (0.372, 3.467, 2.741)
H7: at (-1.955, 0.430, 1.155)
C8: at (-0.155, 1.502, 1.086)
H9: at (1.962, -2.032, -1.971)
O10: at (-0.656, 2.748, 1.085)
H11: at (-0.023, -1.205, 1.078)
H12: at (1.136, 3.794, 1.178)
C13: at (-0.629, -3.895, -2.117)
H14: at (1.634, -2.517, -0.319)
C15: at (-0.493, -0.825, 0.170)
C16: at (0.186, 3.728, 1.702)
H17: at (-1.527, 0.986, -0.442)
C18: at (0.195, -3.112, -1.714)
H19: at (1.338, -0.076, -0.666)
C20: at (1.170, -2.133, -1.229)
H21: at (-1.281, -1.526, -0.107)
O22: at (0.920, 1.223, 1.556)

Bonds of each atom but hydrogen, with their lengths:
C1: H2 1.093, C15 1.522, H19 1.089, C20 1.530
C4: H7 1.092, C8 1.505, C15 1.519, H17 1.091
C8: C4 1.505, O10 1.343, O22 1.206
O10: C8 1.343, C16 1.432
C13: H5 1.061, C18 1.206
C15: C1 1.522, C4 1.519, H11 1.091, H21 1.090
C16: H3 1.084, H6 1.087, O10 1.432, H12 1.087
C18: C13 1.206, C20 1.464
C20: C1 1.530, H9 1.090, H14 1.091, C18 1.464
O22: C8 1.206

Double bond: C8=O22
Triple bond: C13#C18

SMILES: C#CCCCCC(=O)OC

Atoms in the order of the SMILES: C13, C18, C20, C1, C15, C4, C8, O22, O10, C16

---

O1: at (2.783, -0.150, -0.701)
H2: at (-0.036, 1.143, -1.896)
H3: at (3.042, -1.125, 1.600)
B4: at (-1.803, 1.232, -1.127)
S5: at (1.384, -2.765, 1.243)
O6: at (-0.907, 1.498, -2.099)
H7: at (1.458, -0.539, 2.163)
H8: at (0.085, -2.449, 1.251)
O9: at (-3.089, 1.650, -1.234)
C10: at (1.984, -1.058, 1.370)
H11: at (-2.290, 0.280, 0.925)
O12: at (0.643, 0.133, -0.327)
C13: at (1.878, -0.339, 0.055)
C14: at (-1.490, 0.437, 0.209)
H15: at (-3.248, 2.129, -2.051)
N16: at (-0.393, -0.078, 0.622)

Bonds of each atom but hydrogen, with their lengths:
O1: C13 1.194
B4: O6 1.348, O9 1.356, C14 1.586
S5: H8 1.337, C10 1.814
O6: H2 0.962, B4 1.348
O9: B4 1.356, H15 0.960
C10: H3 1.085, S5 1.814, H7 1.084, C13 1.502
O12: C13 1.376, N16 1.421
C13: O1 1.194, C10 1.502, O12 1.376
C14: B4 1.586, H11 1.085, N16 1.280
N16: O12 1.421, C14 1.280

Double bonds: O1=C13, C14=N16

N16=C14 Z: O12 and B4 on the same side

SMILES: O=C(CS)O/N=C\B(O)O

Atoms in the order of the SMILES: O1, C13, C10, S5, O12, N16, C14, B4, O6, O9

---

H1: at (0.684, -2.472, -1.496)
O2: at (-0.284, -1.645, 0.875)
O3: at (-1.220, 0.484, 0.743)
H4: at (2.546, 1.891, 1.124)
H5: at (0.471, 3.024, 1.379)
C6: at (0.239, 0.376, -3.048)
H7: at (-3.203, 0.709, 0.486)
C8: at (1.667, 1.607, 0.543)
O9: at (-0.036, 0.702, -1.755)
H10: at (-2.378, -0.005, -0.918)
C11: at (1.087, 0.344, 1.182)
H12: at (-1.174, -1.097, 2.671)
H13: at (0.152, 1.175, -3.760)
C14: at (0.498, -1.465, -1.820)
N15: at (0.795, 2.770, 0.454)
H16: at (0.763, 0.572, 2.200)
C17: at (-0.456, -1.814, 2.273)
H18: at (-2.673, -0.989, 0.530)
H19: at (-0.837, -2.821, 2.410)
H20: at (-0.035, 2.523, -0.069)
H21: at (1.876, -0.410, 1.238)
C22: at (-0.093, -0.311, 0.459)
C23: at (0.129, -0.434, -1.021)
C24: at (-2.433, 0.012, 0.171)
H25: at (0.831, -1.455, -4.051)
C26: at (0.571, -0.933, -3.148)
H27: at (0.488, -1.714, 2.809)
H28: at (2.027, 1.376, -0.460)

Bonds of each atom but hydrogen, with their lengths:
O2: C17 1.419, C22 1.410
O3: C22 1.408, C24 1.422
C6: O9 1.362, H13 1.074, C26 1.354
C8: H4 1.091, C11 1.530, N15 1.456, H28 1.090
O9: C6 1.362, C23 1.363
C11: C8 1.530, H16 1.092, H21 1.093, C22 1.531
C14: H1 1.074, C23 1.356, C26 1.432
N15: H5 1.012, C8 1.456, H20 1.012
C17: O2 1.419, H12 1.090, H19 1.085, H27 1.090
C22: O2 1.410, O3 1.408, C11 1.531, C23 1.502
C23: O9 1.363, C14 1.356, C22 1.502
C24: O3 1.422, H7 1.085, H10 1.091, H18 1.090
C26: C6 1.354, C14 1.432, H25 1.075

Aromatic bonds: C6:O9, C6:C26, O9:C23, C14:C23, C14:C26

SMILES: COC(CCN)(OC)c1ccco1

Atoms in the order of the SMILES: C24, O3, C22, C11, C8, N15, O2, C17, C23, C14, C26, C6, O9

---

H1: at (-0.421, -2.498, -3.050)
C2: at (-0.609, 1.638, 1.914)
C3: at (-0.840, -1.053, -0.756)
F4: at (1.822, 0.645, 4.195)
H5: at (-0.128, 0.400, -2.129)
H6: at (-1.893, -0.878, -0.970)
O7: at (-1.884, 1.446, -0.057)
F8: at (-0.056, 1.608, 4.632)
H9: at (-1.472, 1.761, 2.566)
C10: at (1.477, -0.966, -1.731)
H11: at (-0.707, -2.112, -0.528)
H12: at (0.066, -1.155, -4.080)
H13: at (0.195, -0.621, 1.071)
H14: at (-1.558, -1.189, -3.389)
O15: at (0.413, 0.884, 2.583)
H16: at (1.855, -0.438, -0.854)
N17: at (-0.508, -0.293, 0.434)
H18: at (-0.227, 2.615, 1.625)
H19: at (2.080, -0.664, -2.585)
C20: at (0.890, 1.442, 3.705)
F21: at (1.432, 2.642, 3.484)
C22: at (-0.510, -1.419, -3.194)
H23: at (1.632, -2.037, -1.576)
C24: at (0.003, -0.673, -1.971)
C25: at (-1.055, 0.914, 0.660)

Bonds of each atom but hydrogen, with their lengths:
C2: H9 1.089, O15 1.435, H18 1.088, C25 1.515
C3: H6 1.089, H11 1.091, N17 1.450, C24 1.527
F4: C20 1.321
O7: C25 1.218
F8: C20 1.335
C10: H16 1.091, H19 1.088, H23 1.093, C24 1.522
O15: C2 1.435, C20 1.341
N17: C3 1.450, H13 1.004, C25 1.344
C20: F4 1.321, F8 1.335, O15 1.341, F21 1.335
F21: C20 1.335
C22: H1 1.092, H12 1.089, H14 1.091, C24 1.522
C24: C3 1.527, H5 1.092, C10 1.522, C22 1.522
C25: C2 1.515, O7 1.218, N17 1.344

Double bond: O7=C25

SMILES: CC(C)CNC(=O)COC(F)(F)F

Atoms in the order of the SMILES: C22, C24, C10, C3, N17, C25, O7, C2, O15, C20, F4, F8, F21